Conformers of C[Si](C)(C)[C@@H]1COC[C@@H]1CN, calculated (gas phase, atoms numbered as in the SMILES, hydrogens last, from a machine-learned potential, ±0.1 kcal/mol)

conformer  shape                                                        relative energy (kcal/mol)
1          C1-Si2-C5-C6 178°; C8-C9-C10-N11 -60°; C9-C10-N11-H29 54°    0.00
2          C1-Si2-C5-C6 46°; C8-C9-C10-N11 66°; C9-C10-N11-H29 71°      0.14
3          C1-Si2-C5-C6 -57°; C8-C9-C10-N11 172°; C9-C10-N11-H29 68°    0.81
4          C1-Si2-C5-C6 -174°; C8-C9-C10-N11 61°; C9-C10-N11-H29 -178°  1.06